Bond dissociation enthalpy by substituent (calculated, isolated molecules, 298.15 K, ±2 kJ/mol):

| substituent | molecule | product | bond dissociation enthalpy (kJ/mol) |
| --- | --- | --- | --- |
| 4-nitrophenyl | O=[N+]([O-])c1ccc(-c2cc(CO)[nH]n2)cc1 | O=[N+]([O-])c1ccc(-c2[c]c(CO)[nH]n2)cc1 + [H] | 503 |
| H | OCc1ccn[nH]1 | OCc1[c]cn[nH]1 + [H] | 504 |
| amino | Nc1cc(CO)[nH]n1 | Nc1[c]c(CO)[nH]n1 + [H] | 505 |
| hydroxymethyl | OCc1cc(CO)[nH]n1 | OCc1[c]c(CO)[nH]n1 + [H] | 505 |
| mercapto | OCc1cc(S)n[nH]1 | OCc1[c]c(S)n[nH]1 + [H] | 507 |
| methoxy | COc1cc(CO)[nH]n1 | COc1[c]c(CO)[nH]n1 + [H] | 509 |
| acetamido | CC(=O)Nc1cc(CO)[nH]n1 | CC(=O)Nc1[c]c(CO)[nH]n1 + [H] | 510 |
| trifluoromethyl | OCc1cc(C(F)(F)F)n[nH]1 | OCc1[c]c(C(F)(F)F)n[nH]1 + [H] | 510 |
| chloro | OCc1cc(Cl)n[nH]1 | OCc1[c]c(Cl)n[nH]1 + [H] | 510 |
| methoxycarbonyl | COC(=O)c1cc(CO)[nH]n1 | COC(=O)c1[c]c(CO)[nH]n1 + [H] | 510 |
| carboxy | O=C(O)c1cc(CO)[nH]n1 | O=C(O)c1[c]c(CO)[nH]n1 + [H] | 512 |

| substituent | molecule | product | bond dissociation enthalpy (kJ/mol) |
| --- | --- | --- | --- |
| fluoromethyl | CP(C)CC(=O)SCCF | CP(C)[CH]C(=O)SCCF + [H] | 374 |
| dimethylphosphino | CP(C)CSC(=O)CP(C)C | CP(C)[CH]C(=O)SCP(C)C + [H] | 374 |
| carboxymethyl | CP(C)CC(=O)SCCC(=O)O | CP(C)[CH]C(=O)SCCC(=O)O + [H] | 375 |
| tert-butyl | CP(C)CC(=O)SCC(C)(C)C | CP(C)[CH]C(=O)SCC(C)(C)C + [H] | 375 |
| H | CSC(=O)CP(C)C | CSC(=O)[CH]P(C)C + [H] | 375 |
| 4-chlorophenyl | CP(C)CC(=O)SCc1ccc(Cl)cc1 | CP(C)[CH]C(=O)SCc1ccc(Cl)cc1 + [H] | 384 |